**Computed reaction thermochemistry (isolated molecules, 298.15 K, from a machine-learned potential, ±0.03 eV)**

reaction: reaction enthalpy (eV); ΔG (eV)
- CN(C)CC(C)(C)S(C)(=O)=O + C ⇌ CC(C)S(C)(=O)=O + CCN(C)C: 0.212; 0.072
- CN(C)CC(C)(C)S(C)(=O)=O + ClCl ⇌ CN(C)CC(C)(CCl)S(C)(=O)=O + Cl: -1.173; -1.143
- CN(C)CC(C)(C)S(C)(=O)=O + ClCl ⇌ CN(CCl)CC(C)(C)S(C)(=O)=O + Cl: -1.477; -1.448
- COC(=O)C(C)(C)C + C ⇌ CC + COC(=O)C(C)C: 0.199; 0.139
- COC(=O)C(C)(C)C + C ⇌ CC(C)C + COC(C)=O: 0.159; 0.057
- COC(=O)C(C)(C)C + ClCl ⇌ CC(C)(C)C(=O)OCCl + Cl: -1.243; -1.217
- COC(=O)C(C)(C)C + ClCl ⇌ COC(=O)C(C)(C)CCl + Cl: -1.230; -1.206